**Calculated bonds broken and formed (isolated molecules, 298.15 K, bond dissociation enthalpies in kJ/mol, machine-learned potential, ±2 kJ/mol)**

C=CCC(C)CC(=O)O + O -> C=CCO + CCCC(=O)O
Broken: C-C in C=CCC(C)CC(=O)O 310.2, O-H in O 496.4
Formed: C-O in C=CCO 331.2, C-H in CCCC(=O)O 414.5
ΔH = 806.6 - 745.7 = 60.9 kJ/mol

C=CCC(C)CC(N)=O + BrBr -> CC(Br)CC(N)=O + C=CCBr
Broken: C-C in C=CCC(C)CC(N)=O 309.6, Br-Br in BrBr 192.5
Formed: C-Br in CC(Br)CC(N)=O 297.1, C-Br in C=CCBr 234.9
ΔH = 502.1 - 532.0 = -29.9 kJ/mol